# Bonds broken and formed (calculated, gas phase, 298.15 K, bond dissociation enthalpies in kJ/mol, machine-learned potential, ±1.9 kJ/mol)

O=[N+]([O-])C(O)Cl + ClCl -> O=[N+]([O-])C(O)(Cl)Cl + Cl: ΔH -91.7 kJ/mol
  broken: C-H in O=[N+]([O-])C(O)Cl 379.9, Cl-Cl in ClCl 242.0
  formed: C-Cl in O=[N+]([O-])C(O)(Cl)Cl 282.5, H-Cl in Cl 431.1